Conformers, calculated (isolated molecules, atoms numbered as in the SMILES, hydrogens last, machine-learned potential, ±0.1 kcal/mol)

**O=C/C=C/C=C/Br**

| conformer | shape | relative energy (kcal/mol) |
| --- | --- | --- |
| 1 | O1-C2-C3-C4 -180°; C3-C4-C5-C6 -180° | 0.00 |
| 2 | O1-C2-C3-C4 0°; C3-C4-C5-C6 -180° | 1.55 |
| 3 | O1-C2-C3-C4 -178°; C3-C4-C5-C6 -29° | 3.00 |
| 4 | O1-C2-C3-C4 1°; C3-C4-C5-C6 31° | 4.82 |

**O=C/C=C/C=C\Br**

| conformer | shape | relative energy (kcal/mol) |
| --- | --- | --- |
| 1 | O1-C2-C3-C4 -180°; C3-C4-C5-C6 -180° | 0.00 |
| 2 | O1-C2-C3-C4 0°; C3-C4-C5-C6 180° | 2.09 |
| 3 | O1-C2-C3-C4 -179°; C3-C4-C5-C6 20° | 3.96 |
| 4 | O1-C2-C3-C4 2°; C3-C4-C5-C6 19° | 5.57 |

**O=C/C=C\C=C/Br**

| conformer | shape | relative energy (kcal/mol) |
| --- | --- | --- |
| 1 | O1-C2-C3-C4 0°; C3-C4-C5-C6 -180° | 0.00 |
| 2 | O1-C2-C3-C4 -177°; C3-C4-C5-C6 57° | 3.53 |
| 3 | O1-C2-C3-C4 29°; C3-C4-C5-C6 61° | 7.07 |

**O=C/C=C/C=C\C(F)F**

| conformer | shape | relative energy (kcal/mol) |
| --- | --- | --- |
| 1 | O1-C2-C3-C4 180°; C3-C4-C5-C6 180°; C5-C6-C7-F8 122° | 0.00 |
| 2 | O1-C2-C3-C4 -179°; C3-C4-C5-C6 -180°; C5-C6-C7-F8 -14° | 0.77 |
| 3 | O1-C2-C3-C4 0°; C3-C4-C5-C6 -180°; C5-C6-C7-F8 -121° | 1.40 |
| 4 | O1-C2-C3-C4 -178°; C3-C4-C5-C6 -38°; C5-C6-C7-F8 98° | 2.02 |

**O=C/C=C\C=C/C(F)F**

| conformer | shape | relative energy (kcal/mol) |
| --- | --- | --- |
| 1 | O1-C2-C3-C4 180°; C3-C4-C5-C6 -178°; C5-C6-C7-F8 122° | 0.00 |
| 2 | O1-C2-C3-C4 176°; C3-C4-C5-C6 -57°; C5-C6-C7-F8 114° | 1.72 |

**O=C/C=C\C=C\C(F)F**

| conformer | shape | relative energy (kcal/mol) |
| --- | --- | --- |
| 1 | O1-C2-C3-C4 -180°; C3-C4-C5-C6 180°; C5-C6-C7-F8 121° | 0.00 |
| 2 | O1-C2-C3-C4 3°; C3-C4-C5-C6 -179°; C5-C6-C7-F8 11° | 1.06 |
| 3 | O1-C2-C3-C4 172°; C3-C4-C5-C6 -45°; C5-C6-C7-F8 -122° | 2.81 |
| 4 | O1-C2-C3-C4 -27°; C3-C4-C5-C6 34°; C5-C6-C7-F8 -122° | 4.99 |
| 5 | O1-C2-C3-C4 -21°; C3-C4-C5-C6 -67°; C5-C6-C7-F8 -125° | 7.03 |